Distorted molecules, calculated positions (Å) and forces (eV/Å, ±0.009). Atoms in the order of the SMILES, hydrogens last

COc1ccc(CSC)cc1

Energy above the relaxed shape: 2.870 eV

atom x y z Fx Fy Fz
C1 1.033 -3.794 -0.100 2.938 1.115 0.788
O2 1.822 -2.531 0.184 -0.543 -4.388 0.212
C3 1.183 -1.439 -0.037 -0.581 4.897 -0.411
C4 1.896 -0.251 0.212 -0.124 -1.826 0.333
C5 1.271 0.977 -0.001 10.374 0.014 4.107
C6 0.202 1.114 -0.561 -14.629 1.170 -5.573
C7 -0.530 2.542 -0.854 2.316 -0.723 0.827
S8 -0.848 3.536 0.646 -1.270 -2.392 0.736
C9 -2.026 2.220 1.480 -2.473 6.872 -3.300
C10 -0.729 -0.088 -0.825 6.138 2.941 1.800
C11 -0.133 -1.274 -0.544 -1.469 -2.803 -0.575
H12 0.106 -3.842 0.475 0.413 -0.105 -0.032
H13 1.844 -4.517 0.126 -1.175 -0.005 0.275
H14 0.913 -3.815 -1.155 -0.659 -0.056 -0.851
H15 2.923 -0.361 0.571 -0.429 0.282 -0.034
H16 1.861 1.871 0.208 -0.025 -0.134 0.174
H17 0.213 3.212 -1.331 -0.565 -0.537 -0.371
H18 -1.452 2.446 -1.426 0.259 -0.137 -0.079
H19 -2.922 2.147 0.821 0.788 -0.122 0.339
H20 -2.349 2.705 2.351 -0.421 0.680 1.318
H21 -1.649 1.368 1.695 3.067 -5.600 1.020
H22 -1.640 0.094 -1.227 -2.615 0.071 -1.090
H23 -0.738 -2.188 -0.786 0.683 0.785 0.390

Bond to hydrogen, length, relaxed length, force on H away from its neighbour:
C1–H12 1.092 1.091 -0.363
C1–H13 1.110 1.085 -0.799
C1–H14 1.062 1.091 0.921
C4–H15 1.093 1.080 -0.442
C5–H16 1.091 1.083 -0.090
C7–H17 1.108 1.090 -0.544
C7–H18 1.089 1.090 -0.166
C9–H19 1.115 1.088 -0.826
C9–H20 1.048 1.086 1.540
C9–H21 0.956 1.088 6.429
C10–H22 1.012 1.084 2.799
C11–H23 1.122 1.078 -1.091

CC(=O)CCC#Cc1ccc(C#N)cc1

Energy above the relaxed shape: 11.894 eV

atom x y z Fx Fy Fz
C1 -3.060 -4.445 -0.891 1.187 -3.207 -0.089
C2 -2.333 -3.306 -1.712 0.419 -2.912 13.242
O3 -2.642 -3.042 -2.715 -4.410 1.882 -16.072
C4 -1.705 -2.223 -0.983 7.524 -2.147 -1.961
C5 -0.956 -1.046 -2.029 -4.363 -1.841 11.195
C6 -0.382 -0.266 -1.090 8.713 9.046 8.438
C7 0.545 0.454 -0.280 -7.458 -5.849 -6.904
C8 1.096 1.532 0.386 -2.863 4.295 2.151
C9 2.458 1.531 0.750 -9.915 -19.212 -15.208
C10 3.055 2.308 1.303 16.361 12.049 11.014
C11 2.427 3.384 1.779 6.883 5.167 5.974
C12 3.313 4.434 2.713 -1.584 -1.952 -2.503
N13 3.966 5.258 3.204 -0.173 -0.265 0.112
C14 1.190 3.607 1.779 -10.612 2.021 -4.302
C15 0.327 2.753 0.842 8.059 -3.199 2.093
H16 -2.308 -5.202 -0.300 -1.807 2.004 -1.349
H17 -3.763 -5.129 -1.550 1.698 1.546 0.956
H18 -3.726 -3.979 -0.168 0.232 0.161 0.207
H19 -2.300 -1.762 -0.376 -3.609 2.692 3.520
H20 -0.902 -2.743 -0.385 -0.346 1.179 -0.128
H21 -1.693 -0.726 -2.477 -6.956 3.588 -4.811
H22 -0.346 -1.499 -2.474 8.552 -6.612 -7.185
H23 2.942 0.665 0.014 -0.584 1.717 2.621
H24 4.208 2.156 1.589 -2.595 0.615 -0.993
H25 0.639 4.603 1.927 1.399 -1.556 0.744
H26 -0.612 2.918 0.565 -3.749 0.789 -0.760

Bond to hydrogen, length, relaxed length, force on H away from its neighbour:
C1–H16 1.220 1.091 -3.011
C1–H17 1.182 1.084 -2.438
C1–H18 1.088 1.090 0.065
C4–H19 0.967 1.092 5.714
C4–H20 1.128 1.092 -0.858
C5–H21 0.920 1.088 9.164
C5–H22 0.881 1.089 12.957
C9–H23 1.235 1.080 -2.994
C10–H24 1.198 1.081 -2.813
C14–H25 1.148 1.080 -1.926
C15–H26 0.993 1.080 3.889